# Reaction thermochemistry, calculated (gas phase, 298.15 K, ±0.6 kcal/mol)

reaction                                                                     type                                heat of reaction (kcal/mol)
N#Cc1ccc(F)o1 + chlorine (ClCl) -> N#Cc1oc(F)cc1Cl + hydrogen chloride (Cl)  chlorination of the aromatic ring   -24.6
COCC1COO1 + chlorine (ClCl) -> COC(Cl)C1COO1 + hydrogen chloride (Cl)        chlorination of a saturated carbon  -34.2
CC(=O)SCS(C)(=O)=O + methane (C) -> ethane (CC) + CS(=O)(=O)CSC=O            exchange of groups with methane     10.8
O=NCCBr + hydrogen chloride (Cl) -> O=NCCCl + hydrogen bromide (Br)          exchange of bromine for chlorine    2.3